## Electron affinities of radicals (calculated, gas phase, 298.15 K, ±0.5 kcal/mol)

{"radical": "CC([CH]C(N)=O)C(F)(F)F", "anion": "CC([CH-]C(N)=O)C(F)(F)F", "electron_affinity_kcal_per_mol": 44.9}
{"radical": "CC(CC([NH])=O)C(F)(F)F", "anion": "CC(CC([NH-])=O)C(F)(F)F", "electron_affinity_kcal_per_mol": 74.1}
{"radical": "COc1ccc(C2CCC=C[C]2S(C)(=O)=O)cc1", "anion": "COc1ccc(C2CCC=C[C-]2S(C)(=O)=O)cc1", "electron_affinity_kcal_per_mol": 45.2}
{"radical": "[CH2]S(=O)(=O)C1C=CCCC1c1ccc(OC)cc1", "anion": "[CH2-]S(=O)(=O)C1C=CCCC1c1ccc(OC)cc1", "electron_affinity_kcal_per_mol": 52.3}
{"radical": "C=CC=C(C(=O)[CH]C)c1ccco1", "anion": "C=CC=C(C(=O)[CH-]C)c1ccco1", "electron_affinity_kcal_per_mol": 47.5}
{"radical": "N#C[C]1C=CC=C1", "anion": "N#C[c-]1cccc1", "electron_affinity_kcal_per_mol": 64.2}